## Computed proton affinities (isolated molecules, 298.15 K, from a machine-learned potential, ±1.9 kJ/mol)

### C1Cc2nn[nH]c2CN1

ion formed,atom,proton affinity (kJ/mol)
C1Cc2[nH+]n[nH]c2CN1,N,934
C1Cc2nn[nH]c2C[NH2+]1,N,902
C1Cc2n[nH+][nH]c2CN1,N,885

### C1Cc2nnoc2C1

ion formed,atom,proton affinity (kJ/mol)
C1Cc2[nH+]noc2C1,N,836
C1Cc2n[nH+]oc2C1,N,815

### C1Cc2nnsc2C1

ion formed,atom,proton affinity (kJ/mol)
C1Cc2[nH+]nsc2C1,N,897
C1Cc2n[nH+]sc2C1,N,882

### C1Cc2nnsc2CN1

ion formed,atom,proton affinity (kJ/mol)
C1Cc2[nH+]nsc2CN1,N,901
C1Cc2nnsc2C[NH2+]1,N,894
C1Cc2n[nH+]sc2CN1,N,879

### C1Cc2nonc2C1

ion formed,atom,proton affinity (kJ/mol)
C1Cc2no[nH+]c2C1,N,826